Tautomeric equilibria, computed (isolated molecules, 298.15 K, machine-learned potential, ±0.03 eV):

tautomer A: tautomer B, ΔH (A to B) (eV), ΔG (A to B) (eV), B at equilibrium (%)
- C=C(O)Oc1cccc(NC(O)=CC)c1: CCC(=O)Nc1cccc(OC(C)=O)c1, -2.071, -2.099, >99
- C=C(O)Oc1cccc(NC(=O)CC)c1: CCC(=O)Nc1cccc(OC(C)=O)c1, -1.061, -1.083, >99
- CCC(O)=Nc1cccc(OC(C)=O)c1: CCC(=O)Nc1cccc(OC(C)=O)c1, -0.418, -0.441, >99
- CC=C(O)Nc1cccc(OC(C)=O)c1: CCC(=O)Nc1cccc(OC(C)=O)c1, -1.021, -1.028, >99